Calculated electron affinities of radicals (gas phase, 298.15 K, ±0.5 kcal/mol)

{"radical": "[CH2]C(=O)ON1CCCO1", "anion": "[CH2-]C(=O)ON1CCCO1", "electron_affinity_kcal_per_mol": 43.3}
{"radical": "[CH2]C(=O)CN1CCCO1", "anion": "[CH2-]C(=O)CN1CCCO1", "electron_affinity_kcal_per_mol": 46.8}